Electron affinities of radicals (calculated, gas phase, 298.15 K, ±0.02 eV)

radical: anion | electron affinity (eV)
Cc1ncc(C[O])cn1: Cc1ncc(C[O-])cn1 | 2.489
Cc1ncc([O])cn1: Cc1ncc([O-])cn1 | 2.728
Fc1cnc([S])nc1: Fc1cnc([S-])nc1 | 2.886